# Bond lengths and angles, computed (gas phase, atoms numbered as in the SMILES, hydrogens last)

## CC(=O)N[C@H]1C[C@H](S(C)(=O)=O)CC[C@H]1N(C)C

bond: length (Å)
C1-C2: 1.509
C2=O3: 1.221
C2-N4: 1.360
N4-C5: 1.454
C5-C6: 1.528
C6-C7: 1.518
C7-S8: 1.784
S8-C9: 1.767
S8=O10: 1.437
S8=O11: 1.436
C7-C12: 1.523
C12-C13: 1.525
C13-C14: 1.531
C14-N15: 1.468
N15-C16: 1.459
N15-C17: 1.458
C14-C5: 1.536

angle: value (degrees)
C1-C2-O3: 121.8
C1-C2-N4: 115.5
O3-C2-N4: 122.6
C2-N4-C5: 121.9
N4-C5-C6: 112.3
N4-C5-C14: 107.7
C6-C5-C14: 111.6
C5-C6-C7: 111.2
C6-C7-S8: 111.9
C6-C7-C12: 110.1
S8-C7-C12: 108.3
C7-S8-C9: 104.5
C7-S8-O10: 108.4
C7-S8-O11: 107.6

## CC(=O)N[C@H]1C[C@@H](S(C)(=O)=O)CC[C@H]1N(C)C

bond: length (Å)
C1-C2: 1.508
C2=O3: 1.223
C2-N4: 1.353
N4-C5: 1.443
C5-C6: 1.529
C6-C7: 1.522
C7-S8: 1.787
S8-C9: 1.767
S8=O10: 1.436
S8=O11: 1.437
C7-C12: 1.528
C12-C13: 1.530
C13-C14: 1.537
C14-N15: 1.472
N15-C16: 1.457
N15-C17: 1.456
C14-C5: 1.537

angle: value (degrees)
C1-C2-O3: 122.0
C1-C2-N4: 115.9
O3-C2-N4: 122.1
C2-N4-C5: 121.8
N4-C5-C6: 111.7
N4-C5-C14: 108.8
C6-C5-C14: 115.3
C5-C6-C7: 109.8
C6-C7-S8: 111.6
C6-C7-C12: 111.4
S8-C7-C12: 107.7
C7-S8-C9: 104.6
C7-S8-O10: 107.8
C7-S8-O11: 108.1

## CC(=O)N[C@H]1C[C@@H](S(C)(=O)=O)CC[C@@H]1N(C)C

bond: length (Å)
C1-C2: 1.508
C2=O3: 1.221
C2-N4: 1.360
N4-C5: 1.447
C5-C6: 1.527
C6-C7: 1.523
C7-S8: 1.787
S8-C9: 1.767
S8=O10: 1.436
S8=O11: 1.436
C7-C12: 1.528
C12-C13: 1.527
C13-C14: 1.530
C14-N15: 1.464
N15-C16: 1.453
N15-C17: 1.454
C14-C5: 1.529

angle: value (degrees)
C1-C2-O3: 122.1
C1-C2-N4: 115.6
O3-C2-N4: 122.3
C2-N4-C5: 120.7
N4-C5-C6: 111.7
N4-C5-C14: 109.1
C6-C5-C14: 109.7
C5-C6-C7: 109.6
C6-C7-S8: 111.8
C6-C7-C12: 111.6
S8-C7-C12: 107.9
C7-S8-C9: 104.6
C7-S8-O10: 107.6
C7-S8-O11: 108.3

## CC(=O)NCN(C)/C=C/OC(F)(F)F

bond: length (Å)
C1-C2: 1.508
C2=O3: 1.217
C2-N4: 1.366
N4-C5: 1.449
C5-N6: 1.445
N6-C7: 1.449
N6-C8: 1.381
C8=C9: 1.336
C9-O10: 1.402
O10-C11: 1.344
C11-F12: 1.321
C11-F13: 1.337
C11-F14: 1.333

angle: value (degrees)
C1-C2-O3: 122.4
C1-C2-N4: 115.2
O3-C2-N4: 122.3
C2-N4-C5: 122.0
N4-C5-N6: 114.7
C5-N6-C7: 115.4
C5-N6-C8: 115.2
C7-N6-C8: 116.6
N6-C8-C9: 126.1
C8-C9-O10: 118.0
C9-O10-C11: 114.9
O10-C11-F12: 108.0
O10-C11-F13: 112.4
O10-C11-F14: 112.6

## CC(=O)NCN(C)/C=C\OC(F)(F)F

bond: length (Å)
C1-C2: 1.508
C2=O3: 1.219
C2-N4: 1.362
N4-C5: 1.446
C5-N6: 1.446
N6-C7: 1.457
N6-C8: 1.375
C8=C9: 1.339
C9-O10: 1.406
O10-C11: 1.345
C11-F12: 1.322
C11-F13: 1.333
C11-F14: 1.333

angle: value (degrees)
C1-C2-O3: 122.3
C1-C2-N4: 115.2
O3-C2-N4: 122.4
C2-N4-C5: 122.0
N4-C5-N6: 115.1
C5-N6-C7: 115.3
C5-N6-C8: 120.1
C7-N6-C8: 115.5
N6-C8-C9: 132.2
C8-C9-O10: 123.2
C9-O10-C11: 115.3
O10-C11-F12: 107.7
O10-C11-F13: 112.4
O10-C11-F14: 112.5